Effects of one substituent (calculated, gas phase, 298.15 K, ±0.5 kcal/mol)

Bond dissociation enthalpy:

substituent: molecule, product, bond dissociation enthalpy (kcal/mol)
allyl: C=CCCB(C)C, [CH2]B(C)CCC=C + [H], 96.2
amino: CB(C)CN, [CH2]B(C)CN + [H], 96.3
aminomethyl: CB(C)CCN, [CH2]B(C)CCN + [H], 96.3
methylthio: CSCB(C)C, [CH2]B(C)CSC + [H], 96.5
acetyl: CB(C)CC(C)=O, [CH2]B(C)CC(C)=O + [H], 96.2

nitro: O=C(OCC(F)(F)F)C(O)[N+](=O)[O-], O=C(O[CH]C(F)(F)F)C(O)[N+](=O)[O-] + [H], 101.6
amino: NC(O)C(=O)OCC(F)(F)F, NC(O)C(=O)O[CH]C(F)(F)F + [H], 100.6
bromo: O=C(OCC(F)(F)F)C(O)Br, O=C(O[CH]C(F)(F)F)C(O)Br + [H], 100.9
hydroxy: O=C(OCC(F)(F)F)C(O)O, O=C(O[CH]C(F)(F)F)C(O)O + [H], 100.7
acetoxy: CC(=O)OC(O)C(=O)OCC(F)(F)F, CC(=O)OC(O)C(=O)O[CH]C(F)(F)F + [H], 100.1

Deprotonation enthalpy:

substituent: molecule, product, deprotonation enthalpy (kcal/mol)
cyclopropyl: CC(=O)OC(CCCl)C1CC1, [CH2-]C(=O)OC(CCCl)C1CC1, 365.1
cyano: CC(=O)OC(C#N)CCCl, [CH2-]C(=O)OC(C#N)CCCl, 354.5
amino: CC(=O)OC(N)CCCl, [CH2-]C(=O)OC(N)CCCl, 364.8
hydroxy: CC(=O)OC(O)CCCl, [CH2-]C(=O)OC(O)CCCl, 358.0
H: CC(=O)OCCCCl, [CH2-]C(=O)OCCCCl, 366.9